**Computed enthalpies of isomers (gas phase, 298.15 K)**

C5H10FNO3 (±0.2 kcal/mol):

isomer: ΔH relative to the lowest isomer listed (kcal/mol)
- OC[C@@H]1NCO[C@@H](F)[C@H]1O: 0.0
- OC[C@@H]1NCO[C@@H](F)[C@@H]1O: 0.1
- OC[C@@H]1NCO[C@H](F)[C@H]1O: 2.1
- OC[C@@H]1NCO[C@H](F)[C@@H]1O: 1.8

C11H17N5S (±0.3 kcal/mol):

- C(=N\c1ncns1)/[C@@H]1C[C@@H]2CCNC[C@H]2CN1: 0.0
- C(=N/c1ncns1)/[C@@H]1C[C@@H]2CCNC[C@@H]2CN1: 10.4
- C(=N/c1ncns1)/[C@@H]1C[C@H]2CCNC[C@H]2CN1: 6.3
- C(=N\c1ncns1)/[C@@H]1C[C@@H]2CCNC[C@@H]2CN1: 3.6

C13H22N4OS (±0.8 kcal/mol):

- CC(C)(S[C@@H]1CCNCCCN1)c1cnnc(O)c1: 17.0
- CN(CCO)[C@@H](N)[C@H]1CC[C@@H]2c3nnsc3CC[C@H]12: 6.4
- COC[C@@](N)(/N=C/C1CCCC1)c1ccc(NN)s1: 35.8
- c1nnc(CNCN[C@@H]2CC[C@H]3CCCC[C@@H]3O2)s1: 0.0
- c1noc(CN[C@@H]2C[C@@H]3CCCCS[C@@H]3CCN2)n1: 19.2